## Enthalpies of isomers, calculated (gas phase, 298.15 K, ±0.9 kJ/mol)

### C9H20N2

isomer: relative enthalpy (kJ/mol)
CN(C)C/N=C\CC(C)(C)C: 11.7
CN(C)C/N=C/CC(C)(C)C: 0.0

### C10H12O

C=C(C)CC(=O)/C=C\C#CC: 7.0
C=C(C)CC(=O)/C=C/C#CC: 0.0